Proton affinities (computed, isolated molecules, 298.15 K, ±2 kJ/mol)

C#CC1CCC(=O)C(C(C)=O)C1

ion formed,atom,proton affinity (kJ/mol)
C#CC1CCC(=O)C(C(C)=[OH+])C1,O,889
C#CC1CCC(=[OH+])C(C(C)=O)C1,O,876

C#CC1CCC(=O)C(C(C)C)C1

ion formed,atom,proton affinity (kJ/mol)
C#CC1CCC(=[OH+])C(C(C)C)C1,O,848

C#CC1CCC(=O)C(C(N)=O)C1

ion formed,atom,proton affinity (kJ/mol)
C#CC1CCC(=O)C(C(N)=[OH+])C1,O,914